# Computed vibrations (isolated molecules, harmonic)

## NC[C@H](C=O)/C=C/F, C5H8FNO

Harmonic vibrations (cm^-1): 65, 90, 140, 170, 227, 236, 302, 353, 374, 415, 557, 697, 841, 843, 880, 931, 948, 1012, 1075, 1134, 1139, 1158, 1193, 1227, 1306, 1324, 1356, 1369, 1406, 1438, 1505, 1658, 1722, 1776, 2938, 3002, 3041, 3091, 3178, 3211, 3517, 3603
Zero-point energy: 337.6 kJ/mol
Entropy at 298.15 K (vibrations below 60 cm^-1 counted as 60): 388.2 J/(mol K)
Rotational constants (GHz): 3.859, 1.002, 0.848

## NC[C@H](C=O)/C=C\F, C5H8FNO

Harmonic vibrations (cm^-1): 38, 104, 144, 156, 237, 262, 285, 312, 488, 532, 644, 759, 793, 821, 875, 930, 943, 958, 1030, 1055, 1131, 1145, 1201, 1226, 1285, 1338, 1355, 1401, 1418, 1432, 1505, 1657, 1715, 1773, 2943, 3016, 3035, 3090, 3209, 3237, 3518, 3604
Zero-point energy: 338.6 kJ/mol
Entropy at 298.15 K (vibrations below 60 cm^-1 counted as 60): 383.7 J/(mol K)
Rotational constants (GHz): 3.273, 1.276, 1.042